A relaxed molecule, calculated positions (Å). Atoms in no particular order

Positions:
H1 0.372 -0.448 -3.207
O2 0.270 -1.525 3.156
H3 -0.647 1.795 -0.473
S4 -1.599 0.381 1.808
H5 -0.476 1.796 -3.484
H6 -0.537 -1.020 3.331
H7 0.668 -2.163 1.245
C8 -0.584 0.818 -0.956
H9 -1.607 0.448 -1.054
C10 -0.278 -0.284 1.130
H11 1.645 -0.809 1.810
O12 0.160 -0.079 -0.106
H13 1.664 1.435 -2.426
C14 0.643 -1.245 1.839
Si15 0.306 0.899 -2.614

Bonds of each atom but hydrogen, with their lengths:
O2: H6 0.968, C14 1.397
S4: C10 1.627
C8: H3 1.092, H9 1.092, O12 1.442, Si15 1.884
C10: S4 1.627, O12 1.327, C14 1.508
O12: C8 1.442, C10 1.327
C14: O2 1.397, H7 1.094, C10 1.508, H11 1.093
Si15: H1 1.473, H5 1.474, C8 1.884, H13 1.472

Double bond: S4=C10

SMILES: OCC(=S)OC[SiH3]

Atoms in the order of the SMILES: O2, C14, C10, S4, O12, C8, Si15